**Reaction thermochemistry, calculated (gas phase, 298.15 K, ±0.03 eV)**

reaction: reaction enthalpy (eV)
- C=CCC=CCCl + [H][H] → CCCC=CCCl: -1.324
- C=CCC=CCCl + O → OCCCC=CCCl: -0.372
- C=CCC=CCCl + ClCl → C=CCC=CC(Cl)Cl + Cl: -1.162
- C=CCC=CCCl + BrBr → C=CCC(Br)C(Br)CCl: -1.259
- C=CCC=CCCl + C → C=CC + CC=CCCl: 0.080
- C=CCC=CCCl + Cl → C=CCC(Cl)CCCl: -0.732
- C=CCC=CCCl + [H][H] → C=CCCCCCl: -1.266
- C=CCC=CCCl + ClCl → C=CC(Cl)C=CCCl + Cl: -1.262
- SC1CCCC(Cc2ccccc2)N1 + ClCl → SC1CCCC(Cc2ccccc2Cl)N1 + Cl: -1.253
- SC1CCCC(Cc2ccccc2)N1 + ClCl → SC1NC(Cc2ccccc2)CCC1Cl + Cl: -1.291
- SC1CCCC(Cc2ccccc2)N1 + ClCl → SC1CCCC(Cc2ccc(Cl)cc2)N1 + Cl: -1.234
- SC1CCCC(Cc2ccccc2)N1 + ClCl → SC1CCC(Cl)C(Cc2ccccc2)N1 + Cl: -1.281
- SC1CCCC(Cc2ccccc2)N1 + C → CC1CCCC(S)N1 + Cc1ccccc1: 0.173
- SC1CCCC(Cc2ccccc2)N1 + O[N+](=O)[O-] → O=[N+]([O-])c1ccccc1CC1CCCC(S)N1 + O: -1.218
- SC1CCCC(Cc2ccccc2)N1 + O[N+](=O)[O-] → O=[N+]([O-])c1cccc(CC2CCCC(S)N2)c1 + O: -1.303
- CC(=O)c1cc(C(C)(C)C)no1 + ClCl → CC(=O)c1onc(C(C)(C)C)c1Cl + Cl: -1.014
- CC(=O)c1cc(C(C)(C)C)no1 + NO → CC(=NO)c1cc(C(C)(C)C)no1 + O: -0.508
- CC(=O)c1cc(C(C)(C)C)no1 + C → CC + CC(C)(C)c1cc(C=O)on1: 0.475
- CC(=O)c1cc(C(C)(C)C)no1 + O[N+](=O)[O-] → CC(=O)c1onc(C(C)(C)C)c1[N+](=O)[O-] + O: -0.784
- CC(=O)c1cc(C(C)(C)C)no1 + ClCl → CC(=O)c1cc(C(C)(C)CCl)no1 + Cl: -1.204
- CC(=O)c1cc(C(C)(C)C)no1 + C#N → CC(C)(C)c1cc(C(C)(O)C#N)on1: -0.318
- CC(=O)c1cc(C(C)(C)C)no1 + [H][H] → CC(O)c1cc(C(C)(C)C)no1: -0.584
- CC(=O)c1cc(C(C)(C)C)no1 + O → CC(C)(C)c1cc(C(C)(O)O)on1: -0.140